Reaction enthalpies from bond strengths (calculated, isolated molecules, 298.15 K, bond dissociation enthalpies in kJ/mol, ±2 kJ/mol):

O=C(NCF)OCCl + CCl -> COC(=O)NCF + ClCCl
Broken: O-C in O=C(NCF)OCCl 354, C-Cl in CCl 350
Formed: O-C in COC(=O)NCF 372, C-Cl in ClCCl 330
ΔH = 704 - 702 = 2 kJ/mol

O=C(NCF)OCS + OO -> O=C(O)OCS + ONCF
Broken: C-N in O=C(NCF)OCS 429, O-O in OO 210
Formed: C-O in O=C(O)OCS 470, N-O in ONCF 266
ΔH = 639 - 736 = -97 kJ/mol